Conformers (computed, gas phase, atoms numbered as in the SMILES, hydrogens last, ±0.1 kcal/mol):

**Cc1c(NO)sc(S(C)(=O)=O)c1/C=N/O**

{"conformer": "1", "shape": "C2-C3-N4-O5 -168°; C3-N4-O5-H20 -121°; S6-C7-S8-C9 -97°; C7-C12-C13-N14 -163°; C13-N14-O15-H25 -180°", "energy_above_the_lowest_kcal_per_mol": 0.00}
{"conformer": "2", "shape": "C2-C3-N4-O5 -171°; C3-N4-O5-H20 -121°; S6-C7-S8-C9 99°; C7-C12-C13-N14 173°; C13-N14-O15-H25 -179°", "energy_above_the_lowest_kcal_per_mol": 0.30}
{"conformer": "3", "shape": "C2-C3-N4-O5 -162°; C3-N4-O5-H20 -122°; S6-C7-S8-C9 -104°; C7-C12-C13-N14 -37°; C13-N14-O15-H25 -177°", "energy_above_the_lowest_kcal_per_mol": 2.62}
{"conformer": "4", "shape": "C2-C3-N4-O5 -90°; C3-N4-O5-H20 123°; S6-C7-S8-C9 -105°; C7-C12-C13-N14 -37°; C13-N14-O15-H25 -178°", "energy_above_the_lowest_kcal_per_mol": 2.91}
{"conformer": "5", "shape": "C2-C3-N4-O5 78°; C3-N4-O5-H20 -125°; S6-C7-S8-C9 -105°; C7-C12-C13-N14 -38°; C13-N14-O15-H25 -177°", "energy_above_the_lowest_kcal_per_mol": 2.97}

**Cc1c(O)c(/C(CN)=C(/NN)C2(Cl)CCCC2)cc(C(=O)O)c1F**

{"conformer": "1", "shape": "C2-C3-O4-H28 164°; C3-C5-C6-C7 66°; C5-C6-C7-N8 -93°; C6-C7-N8-H31 -69°; C6-C9-N10-N11 117°; hydrogen bond O4-H···N8 1.80 Å", "energy_above_the_lowest_kcal_per_mol": 0.00}
{"conformer": "2", "shape": "C2-C3-O4-H28 165°; C3-C5-C6-C7 68°; C5-C6-C7-N8 -96°; C6-C7-N8-H31 163°; C6-C9-N10-N11 -91°; hydrogen bond O4-H···N8 1.82 Å", "energy_above_the_lowest_kcal_per_mol": 2.23}
{"conformer": "3", "shape": "C2-C3-O4-H28 176°; C3-C5-C6-C7 -96°; C5-C6-C7-N8 -50°; C6-C7-N8-H31 73°; C6-C9-N10-N11 66°", "energy_above_the_lowest_kcal_per_mol": 3.48}
{"conformer": "4", "shape": "C2-C3-O4-H28 174°; C3-C5-C6-C7 -114°; C5-C6-C7-N8 -140°; C6-C7-N8-H31 44°; C6-C9-N10-N11 38°; hydrogen bond N11-H···N8 2.10 Å", "energy_above_the_lowest_kcal_per_mol": 3.49}
{"conformer": "5", "shape": "C2-C3-O4-H28 175°; C3-C5-C6-C7 -94°; C5-C6-C7-N8 -80°; C6-C7-N8-H31 -56°; C6-C9-N10-N11 -69°", "energy_above_the_lowest_kcal_per_mol": 4.13}

**Cc1c(O)c(/C(CN)=C(\NN)C2(Cl)CCCC2)cc(C(=O)O)c1F**

{"conformer": "1", "shape": "C2-C3-O4-H28 -160°; C3-C5-C6-C7 -63°; C5-C6-C7-N8 82°; C6-C7-N8-H31 75°; C6-C9-N10-N11 -42°; hydrogen bond O4-H···N8 1.71 Å", "energy_above_the_lowest_kcal_per_mol": 0.00}
{"conformer": "2", "shape": "C2-C3-O4-H28 154°; C3-C5-C6-C7 75°; C5-C6-C7-N8 -80°; C6-C7-N8-H31 -84°; C6-C9-N10-N11 89°; hydrogen bond O4-H···N8 1.76 Å", "energy_above_the_lowest_kcal_per_mol": 0.44}
{"conformer": "3", "shape": "C2-C3-O4-H28 160°; C3-C5-C6-C7 68°; C5-C6-C7-N8 -83°; C6-C7-N8-H31 161°; C6-C9-N10-N11 -107°; hydrogen bond O4-H···N8 1.76 Å", "energy_above_the_lowest_kcal_per_mol": 1.90}
{"conformer": "4", "shape": "C2-C3-O4-H28 -148°; C3-C5-C6-C7 131°; C5-C6-C7-N8 -59°; C6-C7-N8-H31 -51°; C6-C9-N10-N11 -55°", "energy_above_the_lowest_kcal_per_mol": 2.25}
{"conformer": "5", "shape": "C2-C3-O4-H28 1°; C3-C5-C6-C7 71°; C5-C6-C7-N8 68°; C6-C7-N8-H31 -56°; C6-C9-N10-N11 -112°", "energy_above_the_lowest_kcal_per_mol": 4.12}

**Cc1c(O)c(Cl)nc2c(Cl)cc3c(Cl)nccc3c12**

{"conformer": "1", "shape": "C2-C3-O4-H23 179°", "energy_above_the_lowest_kcal_per_mol": 0.00}
{"conformer": "2", "shape": "C2-C3-O4-H23 8°", "energy_above_the_lowest_kcal_per_mol": 4.92}

**Cc1c(O)c(N)c(S(C)(=O)=O)c2c(C=O)c(CN)c(Br)cc12**

{"conformer": "1", "shape": "C2-C3-O4-H26 -7°; C3-C5-N6-H27 11°; C5-C7-S8-C9 -81°; C12-C13-C14-O15 -53°; C13-C16-C17-N18 98°; hydrogen bond N6-H···O10 1.93 Å", "energy_above_the_lowest_kcal_per_mol": 0.00}
{"conformer": "2", "shape": "C2-C3-O4-H26 3°; C3-C5-N6-H27 149°; C5-C7-S8-C9 -80°; C12-C13-C14-O15 -41°; C13-C16-C17-N18 -73°; hydrogen bond N6-H···O10 1.93 Å", "energy_above_the_lowest_kcal_per_mol": 0.75}
{"conformer": "3", "shape": "C2-C3-O4-H26 -141°; C3-C5-N6-H27 158°; C5-C7-S8-C9 -82°; C12-C13-C14-O15 -54°; C13-C16-C17-N18 -93°; hydrogen bond N6-H···O11 1.90 Å", "energy_above_the_lowest_kcal_per_mol": 1.22}
{"conformer": "4", "shape": "C2-C3-O4-H26 -6°; C3-C5-N6-H27 11°; C5-C7-S8-C9 -80°; C12-C13-C14-O15 -54°; C13-C16-C17-N18 -90°; hydrogen bond N6-H···O11 1.93 Å", "energy_above_the_lowest_kcal_per_mol": 1.27}
{"conformer": "5", "shape": "C2-C3-O4-H26 -142°; C3-C5-N6-H27 30°; C5-C7-S8-C9 -81°; C12-C13-C14-O15 -40°; C13-C16-C17-N18 -74°; hydrogen bond N6-H···O10 1.91 Å", "energy_above_the_lowest_kcal_per_mol": 1.79}

**Cc1c(O)cc2c(c1[Si](C)(C)C)[C@H]1C[C@H](P(C)C)[C@H]1CC2**

{"conformer": "1", "shape": "C2-C3-O4-H25 179°; C7-C8-Si9-C10 -161°; C14-C15-P16-C17 -179°", "energy_above_the_lowest_kcal_per_mol": 0.00}
{"conformer": "2", "shape": "C2-C3-O4-H25 5°; C7-C8-Si9-C10 136°; C14-C15-P16-C17 80°", "energy_above_the_lowest_kcal_per_mol": 0.11}
{"conformer": "3", "shape": "C2-C3-O4-H25 179°; C7-C8-Si9-C10 -164°; C14-C15-P16-C17 -61°", "energy_above_the_lowest_kcal_per_mol": 0.34}
{"conformer": "4", "shape": "C2-C3-O4-H25 -179°; C7-C8-Si9-C10 -108°; C14-C15-P16-C17 178°", "energy_above_the_lowest_kcal_per_mol": 0.73}